**Geometry, calculated (isolated molecules, Å, at the energy minimum)**

35
C11H23N
C -2.418 0.196 0.271
H -3.036 -1.591 -0.822
H -1.503 0.774 -2.257
H 2.364 1.853 2.010
H 3.382 0.834 -1.170
C -0.058 -0.795 0.449
N 1.939 0.673 0.350
C -0.884 0.027 -1.756
H -0.139 -0.727 1.533
H 2.463 -0.859 -1.890
C -3.078 -1.177 0.185
H 3.713 1.759 0.286
C -2.516 0.733 1.695
H 0.827 1.007 2.103
H -2.598 -1.885 0.861
C 1.398 -0.645 -0.002
H 0.938 1.119 -2.095
H 1.076 -1.900 -1.690
H 0.594 -0.089 -3.328
H 2.340 0.116 2.370
H 2.001 -1.426 0.498
H -0.571 1.217 -0.023
C 1.442 -0.885 -1.512
C 0.556 0.108 -2.256
H -3.557 0.814 2.008
C 3.318 0.815 -0.085
C -0.969 0.220 -0.242
H -2.981 0.878 -0.376
C 1.861 0.915 1.781
H -4.127 -1.110 0.472
H 3.963 0.002 0.287
H -0.372 -1.808 0.182
H -2.060 1.721 1.776
H -2.014 0.071 2.403
H -1.293 -0.954 -2.020

Structure: CC(C)[C@@H]1CCC[C@@H](N(C)C)C1

35
C11H23N
H 0.350 -0.344 1.328
C 0.952 1.065 -1.768
H -2.290 0.514 2.590
H -0.640 1.718 -3.073
H -3.124 -1.040 2.644
H -2.509 0.987 -1.587
C -1.261 0.357 0.057
H -1.332 1.332 0.557
C -2.329 -1.971 0.183
H 1.690 1.776 -2.140
H 0.276 -1.117 -0.250
C -2.347 -0.531 0.687
C 2.968 -0.860 -0.435
H 2.678 -1.034 -1.469
C 2.964 0.690 1.366
H -1.418 -2.484 0.493
H -3.306 -0.090 0.395
H 4.037 0.539 1.479
C -0.468 1.569 -2.006
H -1.432 -0.347 -1.973
H 4.050 -0.962 -0.369
C -1.498 0.602 -1.432
C 0.163 -0.161 0.268
C 1.197 0.828 -0.283
H -1.368 -0.991 2.572
H 1.039 1.787 0.223
H 2.518 -1.647 0.188
H 2.455 0.007 2.063
H 2.731 1.714 1.656
H -2.397 -2.028 -0.902
H 1.093 0.131 -2.320
C -2.277 -0.508 2.210
H -3.172 -2.524 0.597
N 2.597 0.481 -0.021
H -0.587 2.546 -1.527

Structure: CC(C)[C@@H]1CCC[C@H](N(C)C)C1

29
C9H19N
H 1.564 -0.092 0.374
H 0.411 -1.685 -0.670
C 1.235 0.910 0.083
H -2.077 0.775 1.164
C -0.827 -0.885 1.674
N -1.278 -2.293 -1.821
C -1.008 0.581 1.292
C 1.893 1.247 -1.252
H -0.830 -2.113 -2.710
H -2.408 -1.666 0.432
H -1.146 -3.278 -1.624
H -0.403 0.207 -2.082
H 1.701 0.491 -2.012
H -0.576 1.950 -0.299
C -0.852 -0.009 -1.111
H 2.814 1.935 1.151
C -0.664 -1.482 -0.770
H 1.349 2.894 0.944
H 2.974 1.329 -1.135
H -1.365 -1.097 2.599
H -0.670 1.232 2.098
H 1.405 1.607 2.149
C -1.330 -1.799 0.561
H -1.926 0.166 -1.220
H 1.525 2.204 -1.629
C -0.302 0.924 -0.026
C 1.725 1.888 1.147
H 0.228 -1.092 1.875
H -1.164 -2.848 0.819

Structure: CC(C)[C@@H]1CCC[C@@H](N)C1

29
C9H19N
C -1.055 -0.552 -1.496
C -0.022 -0.355 -0.376
H -0.891 1.465 0.394
C -0.332 -1.216 0.851
C 0.736 0.475 2.376
C 1.091 1.329 1.171
H -1.841 -2.112 -2.771
H 1.471 0.628 3.171
N 1.081 2.741 1.552
H 0.266 0.090 -3.086
H 0.389 -1.602 2.847
H 1.762 2.911 2.281
H 2.077 1.002 0.808
H -0.806 1.369 -2.514
H -0.231 0.812 2.760
H -0.340 -2.272 0.581
H -1.533 -2.654 -1.128
C 0.086 1.111 0.049
H 0.953 -0.670 -0.772
H 1.347 3.318 0.764
C -1.162 -2.013 -1.924
C -0.741 0.304 -2.722
H -0.185 -2.391 -2.236
H -2.029 -0.239 -1.101
H 0.371 1.735 -0.800
H -1.439 0.082 -3.529
H -1.340 -0.968 1.204
C 0.664 -0.994 1.984
H 1.654 -1.333 1.663

Structure: CC(C)[C@@H]1CCC[C@H](N)C1

28
C9H18O
C 2.456 -0.915 0.305
C -1.978 1.666 -1.066
C 0.153 -0.629 1.263
C -0.349 0.014 -0.032
H 0.492 0.165 1.940
H -2.838 2.306 -0.865
H 1.640 -2.031 1.960
H 2.872 -0.133 0.946
H -0.660 -1.150 1.768
H -2.413 0.012 1.933
H -1.087 1.805 0.874
C -2.669 0.367 0.938
H -3.486 1.080 1.043
H -1.216 2.279 -1.542
C 1.300 -1.604 1.015
H 0.510 1.058 -1.730
C 1.993 -0.270 -0.993
H 3.266 -1.619 0.097
H 0.940 -2.431 0.399
C 0.824 0.672 -0.761
C -1.485 1.016 0.225
O 1.545 -1.253 -1.929
H -3.041 -0.483 0.361
H 2.819 0.297 -1.436
H -2.291 0.902 -1.782
H -0.744 -0.780 -0.676
H 1.181 1.521 -0.169
H 2.268 -1.863 -2.086

Structure: CC(C)[C@@H]1CCC[C@@H](O)C1

34
C10H20O3S
H 3.636 1.799 -1.383
H 1.048 -0.040 0.749
H -1.496 -3.572 3.196
H -2.313 1.907 -0.165
O -1.012 -3.289 -0.264
C -0.199 2.284 -0.055
H -2.476 0.524 1.884
H 0.547 2.478 0.721
C -1.547 2.018 0.608
H -1.844 2.864 1.227
H -0.256 3.181 -0.675
S -1.621 -2.887 0.963
C 2.767 1.519 -0.787
O -0.921 -1.578 1.493
H 2.631 2.282 -0.022
H 2.013 -0.655 -2.304
C -1.115 -3.958 2.256
H 1.387 2.330 -2.194
H -1.789 -0.639 -0.150
C 0.305 -0.164 -0.042
O -3.037 -2.720 1.002
H -0.795 0.878 2.281
H 0.581 -1.040 -0.629
H 0.931 0.197 -3.406
H 2.651 0.591 -3.367
C 0.243 1.096 -0.908
H -0.032 -4.014 2.258
H -1.552 -4.928 2.035
C 1.541 1.373 -1.683
C -1.038 -0.414 0.610
H -0.538 0.936 -1.662
C 1.795 0.315 -2.751
C -1.500 0.750 1.456
H 3.003 0.577 -0.290

Structure: CC(C)[C@@H]1CCC[C@H](OS(C)(=O)=O)C1